Calculated proton affinities (isolated molecules, 298.15 K, ±0.5 kcal/mol):

**CCC(=C=O)C(N)=O**

ion formed	atom	proton affinity (kcal/mol)
CCC(=C=O)C(N)=[OH+]	O	211.6
CCC(=C=[OH+])C(N)=O	O	161.7

**CC(=O)Nc1ccc2ccc(C=O)cc2n1**

ion formed	atom	proton affinity (kcal/mol)
CC(=O)Nc1ccc2ccc(C=O)cc2[nH+]1	N	229.5
CC(=[OH+])Nc1ccc2ccc(C=O)cc2n1	O	221.8
CC(=O)Nc1ccc2ccc(C=[OH+])cc2n1	O	204.1

**COC1CN(Cl)CCO1**

ion formed	atom	proton affinity (kcal/mol)
COC1C[NH+](Cl)CCO1	N	214.1
C[OH+]C1CN(Cl)CCO1	O	197.8
COC1CN(Cl)CC[OH+]1	O	192.0

**C1CC2CCC2CO1**

ion formed	atom	proton affinity (kcal/mol)
C1CC2CCC2C[OH+]1	O	198.9